**Geometry of CCO[C@H]1C[C@@H]2SCN[C@]2(CNC(N)=O)N1, C9H18N4O2S (calculated, isolated molecules, Å, at the energy minimum)**

34
CCO[C@H]1C[C@@H]2SCN[C@]2(CNC(N)=O)N1
C 0.57 1.59 0.90
H -1.47 -2.44 3.45
H -1.99 -1.47 -0.25
H -0.99 -0.32 -1.13
C -1.58 -1.90 2.52
H -0.29 1.96 -2.91
N -0.16 -2.19 -0.88
H -0.20 3.66 -2.41
H -2.12 0.84 0.74
H -0.04 -2.96 -0.23
N 1.66 -3.04 -2.02
O 0.06 2.15 -0.29
H 1.49 2.10 1.18
H 1.11 2.93 -3.35
C -1.44 0.52 1.52
O 1.10 -0.85 -2.24
N -0.31 -1.65 1.90
H 2.54 -2.84 -2.47
C -0.53 1.67 1.94
H 1.60 1.40 -1.46
H -1.03 2.64 1.92
H -2.23 -2.48 1.85
H 1.60 -3.87 -1.46
S -2.38 -0.27 2.85
C 1.06 2.33 -1.29
C -0.97 -1.11 -0.38
H 1.31 -0.10 -0.02
C 0.89 -1.94 -1.73
N 0.82 0.16 0.82
C -0.46 -0.54 0.94
H 0.37 -1.34 2.59
C 0.37 2.75 -2.57
H 1.77 3.10 -0.95
H -0.12 1.49 2.93

Rotational constants (GHz): 0.589, 0.418, 0.274